Enthalpies of isomers (calculated, isolated molecules, 298.15 K):

C5H7F3O4S (±0.01 eV)

| isomer | enthalpy above the lowest of these (eV) |
| --- | --- |
| C[S@@](=O)[C@H](COC(F)(F)F)C(=O)O | 0.000 |
| C[S@@](=O)[C@@H](COC(F)(F)F)C(=O)O | 0.048 |

C4H5F3N2O2 (±0.009 eV)

| isomer | enthalpy above the lowest of these (eV) |
| --- | --- |
| N[C@@H]1NC(=O)[C@@H]1OC(F)(F)F | 0.000 |
| N[C@@H]1NC(=O)[C@H]1OC(F)(F)F | 0.021 |

C11H15N (±0.01 eV)

| isomer | enthalpy above the lowest of these (eV) |
| --- | --- |
| CCC/C=C/c1ccc(N)cc1 | 0.000 |
| CCC/C=C\c1ccc(N)cc1 | 0.080 |

C7H6F2OS (±0.02 eV)

| isomer | enthalpy above the lowest of these (eV) |
| --- | --- |
| CC(=O)c1ccc(C(F)F)s1 | 0.000 |
| O=C(Cc1cccs1)C(F)F | 0.397 |
| FC(F)c1ccc([C@@H]2CO2)s1 | 1.378 |

C11H9N (±0.02 eV)

| isomer | enthalpy above the lowest of these (eV) |
| --- | --- |
| C#CCCc1ccc(C#N)cc1 | 0.000 |
| C#C/C=C/C=N/c1ccccc1 | 0.762 |
| C#C/C=C\C=C\c1ccncc1 | 0.810 |

C11H13NO3S (±0.011 eV)

| isomer | enthalpy above the lowest of these (eV) |
| --- | --- |
| CS(=O)(=O)c1cc2c(cc1/C=N/O)CCC2 | 0.000 |
| CS(=O)(=O)c1cc2c(cc1/C=N\O)CCC2 | 0.078 |

C14H25N5OS2 (±0.014 eV)

| isomer | enthalpy above the lowest of these (eV) |
| --- | --- |
| CN(C)C1(N(C)C)CCC[C@@H](C=O)[C@@H](CSc2nnns2)C1 | 0.000 |
| CN(C)C1(N(C)C)CCC[C@@H](C=O)[C@H](CSc2nnns2)C1 | 0.031 |

C12H18S (±0.01 eV)

| isomer | enthalpy above the lowest of these (eV) |
| --- | --- |
| C#C[C@@H]1C[C@H]2CCCC[C@@H]2[C@@H](S)C1 | 0.000 |
| C#C[C@@H]1C[C@@H]2CCCC[C@H]2[C@@H](S)C1 | 0.043 |
| C#C[C@@H]1C[C@@H]2CCCC[C@@H]2[C@H](S)C1 | 0.139 |
| C#C[C@@H]1C[C@@H]2CCCC[C@@H]2[C@@H](S)C1 | 0.179 |